Distorted molecules, calculated positions (Å), relaxed positions (Å), forces (eV/Å, ±0.009) and work on the way back, half of force times distance (eV). Atoms in the order of the SMILES, hydrogens last

## Nc1ccc([C@H](O)/C=C\[SiH3])cc1

N1: at (-2.092, 2.665, -2.713); relaxed (-2.092, 2.665, -2.713); force (-1.475, -2.852, -3.840); work (0.000)
C2: at (-1.466, 1.977, -1.675); relaxed (-1.466, 1.977, -1.675); force (-0.183, -0.321, -0.227); work (0.000)
C3: at (-1.312, 2.565, -0.420); relaxed (-1.312, 2.565, -0.420); force (-0.044, 0.052, 0.001); work (0.000)
C4: at (-0.631, 1.894, 0.589); relaxed (-0.631, 1.894, 0.589); force (0.047, -0.005, -0.017); work (0.000)
C5: at (-0.095, 0.629, 0.376); relaxed (-0.095, 0.629, 0.376); force (0.007, 0.012, 0.037); work (0.000)
C6: at (0.658, -0.096, 1.466); relaxed (0.658, -0.096, 1.466); force (-0.004, -0.027, 0.007); work (0.000)
O7: at (2.010, -0.350, 1.096); relaxed (2.010, -0.350, 1.096); force (-0.019, 0.002, 0.013); work (0.000)
C8: at (0.017, -1.411, 1.793); relaxed (0.017, -1.411, 1.793); force (-0.007, 0.028, 0.002); work (0.000)
C9: at (0.542, -2.616, 1.542); relaxed (0.542, -2.616, 1.542); force (0.008, -0.018, -0.013); work (0.000)
Si10: at (2.174, -3.035, 0.737); relaxed (2.174, -3.035, 0.737); force (-0.014, -0.003, -0.012); work (0.000)
C11: at (-0.254, 0.042, -0.881); relaxed (-0.254, 0.042, -0.881); force (0.000, 0.024, -0.060); work (0.000)
C12: at (-0.922, 0.707, -1.895); relaxed (-0.922, 0.707, -1.895); force (0.078, -0.043, 0.080); work (0.000)
H13: at (-2.592, 1.898, -3.646); relaxed (-2.477, 2.075, -3.431); force (1.949, 3.218, 4.137); work (0.842)
H14: at (-2.752, 3.363, -2.414); relaxed (-2.752, 3.363, -2.414); force (-0.300, -0.116, -0.133); work (0.000)
H15: at (-1.719, 3.550, -0.237); relaxed (-1.719, 3.550, -0.237); force (-0.016, 0.016, 0.018); work (0.000)
H16: at (-0.516, 2.367, 1.556); relaxed (-0.516, 2.367, 1.556); force (-0.005, 0.002, -0.006); work (0.000)
H17: at (0.642, 0.532, 2.364); relaxed (0.642, 0.532, 2.364); force (-0.004, 0.000, -0.004); work (0.000)
H18: at (2.282, 0.332, 0.479); relaxed (2.282, 0.332, 0.479); force (0.012, 0.012, -0.014); work (0.000)
H19: at (-0.963, -1.324, 2.252); relaxed (-0.963, -1.324, 2.252); force (-0.003, -0.001, 0.003); work (0.000)
H20: at (-0.072, -3.464, 1.829); relaxed (-0.072, -3.464, 1.829); force (-0.002, 0.000, 0.008); work (0.000)
H21: at (2.310, -2.495, -0.630); relaxed (2.310, -2.495, -0.630); force (-0.002, -0.001, 0.004); work (0.000)
H22: at (2.159, -4.511, 0.599); relaxed (2.159, -4.511, 0.599); force (0.009, -0.001, 0.000); work (0.000)
H23: at (3.353, -2.691, 1.548); relaxed (3.353, -2.691, 1.548); force (0.009, 0.004, 0.006); work (0.000)
H24: at (0.151, -0.946, -1.061); relaxed (0.151, -0.946, -1.061); force (-0.005, 0.004, 0.001); work (0.000)
H25: at (-1.030, 0.243, -2.868); relaxed (-1.030, 0.243, -2.868); force (-0.035, 0.012, 0.009); work (0.000)

Sum of the work: 0.842 eV. Energy above the relaxed shape: 1.152 eV

## C=C(C)c1cccc([C@H]2CO2)c1

C1: at (0.340, 3.312, -0.204); relaxed (0.343, 3.323, -0.212); force (0.468, 0.836, -0.241); work (0.006)
C2: at (-0.376, 2.209, -0.099); relaxed (-0.353, 2.185, -0.095); force (0.689, -1.762, -0.333); work (0.028)
C3: at (-1.756, 2.185, 0.394); relaxed (-1.765, 2.200, 0.419); force (-0.948, 1.927, 0.864); work (0.030)
C4: at (0.211, 0.877, -0.449); relaxed (0.237, 0.872, -0.445); force (0.275, -0.296, 0.095); work (0.005)
C5: at (1.288, 0.764, -1.352); relaxed (1.290, 0.769, -1.365); force (-0.764, 1.179, 0.014); work (0.002)
C6: at (1.804, -0.448, -1.672); relaxed (1.836, -0.466, -1.683); force (1.840, -2.730, -1.022); work (0.060)
C7: at (1.328, -1.664, -1.084); relaxed (1.339, -1.626, -1.096); force (-0.619, 2.484, 0.030); work (0.044)
C8: at (0.267, -1.554, -0.182); relaxed (0.290, -1.544, -0.188); force (0.943, -0.237, -0.416); work (0.011)
C9: at (-0.227, -2.777, 0.470); relaxed (-0.229, -2.780, 0.450); force (0.137, -0.183, -0.583); work (0.006)
C10: at (-0.416, -2.868, 1.912); relaxed (-0.431, -2.871, 1.900); force (-0.005, 0.228, 0.609); work (-0.004)
O11: at (-1.526, -2.710, 1.010); relaxed (-1.540, -2.713, 1.017); force (-0.296, -0.132, 0.461); work (0.004)
C12: at (-0.271, -0.313, 0.118); relaxed (-0.260, -0.303, 0.124); force (-0.321, 1.006, 0.038); work (0.003)
H13: at (1.367, 3.349, -0.537); relaxed (1.374, 3.335, -0.535); force (-0.012, -0.202, 0.039); work (0.001)
H14: at (-0.113, 4.253, 0.020); relaxed (-0.109, 4.273, 0.036); force (-0.166, 0.454, 0.160); work (0.005)
H15: at (-2.146, 3.227, 0.522); relaxed (-2.122, 3.222, 0.513); force (0.314, -0.746, -0.257); work (0.007)
H16: at (-1.845, 1.758, 1.383); relaxed (-1.833, 1.730, 1.401); force (0.105, -0.385, 0.253); work (0.008)
H17: at (-2.422, 1.665, -0.255); relaxed (-2.432, 1.653, -0.246); force (-0.459, -0.484, -0.518); work (0.003)
H18: at (1.640, 1.645, -1.881); relaxed (1.659, 1.657, -1.855); force (0.000, -0.125, 0.213); work (0.002)
H19: at (2.660, -0.545, -2.424); relaxed (2.638, -0.527, -2.405); force (-1.355, 0.321, 1.114); work (0.028)
H20: at (1.721, -2.610, -1.344); relaxed (1.755, -2.590, -1.357); force (0.428, -0.710, -0.255); work (0.002)
H21: at (-0.006, -3.681, -0.091); relaxed (-0.028, -3.700, -0.086); force (-0.054, -0.070, 0.172); work (0.002)
H22: at (-0.182, -1.952, 2.511); relaxed (-0.201, -2.001, 2.504); force (-0.236, -1.076, -0.412); work (0.030)
H23: at (-0.365, -3.868, 2.375); relaxed (-0.368, -3.832, 2.393); force (0.025, 0.811, -0.045); work (0.014)
H24: at (-1.110, -0.264, 0.799); relaxed (-1.095, -0.271, 0.809); force (0.009, -0.108, 0.021); work (0.001)

Sum of the work: 0.298 eV. Energy above the relaxed shape: 0.300 eV